Geometry of C[Si](C)(C)/C(=C/N(Cc1cncnc1F)c1occc1N)CO, C15H21FN4O2Si (computed, isolated molecules, Å, at the energy minimum)

Rotational constants (GHz): 0.286, 0.210, 0.142

44
C[Si](C)(C)/C(=C/N(Cc1cncnc1F)c1occc1N)CO
C -1.81 -2.21 -0.92
H -1.92 0.03 3.84
C 2.06 -0.21 -3.49
N 3.38 -0.13 -3.63
C -1.49 -3.58 -1.21
H -0.62 0.06 -3.44
H 1.15 1.80 4.44
H -1.92 1.72 4.35
H -2.05 -4.45 -0.94
C 1.30 0.72 -2.79
H 5.03 0.99 -3.14
C 1.16 1.07 3.62
C -0.80 -1.47 -1.45
C -1.88 1.06 3.48
C -0.33 -3.55 -1.91
C -0.19 0.60 -2.60
H -0.27 3.79 2.68
N 3.35 1.88 -2.36
H 0.27 -4.32 -2.38
H 0.46 -1.88 0.54
H -1.66 -1.94 1.60
N -2.85 -1.75 -0.10
C -0.44 0.58 -0.16
Si -0.31 1.33 2.50
H 1.15 0.08 4.07
H -0.63 1.59 -2.57
O 0.12 -2.28 -2.06
C 3.96 0.91 -3.05
H -2.76 1.24 2.87
C -0.29 3.08 1.84
O -0.86 -1.98 2.14
H 0.58 3.27 1.22
H 2.10 1.19 3.08
H -3.00 -0.76 -0.21
H -0.61 1.64 -0.31
H 1.57 -1.06 -3.95
H 1.03 -1.30 2.09
C 2.05 1.76 -2.25
C 0.17 -1.31 1.42
C -0.20 0.12 1.08
H -1.19 3.31 1.26
F 1.43 2.72 -1.58
H -3.72 -2.24 -0.26
N -0.56 -0.11 -1.38